Distorted molecules, computed positions (Å) and forces (eV/Å, ±0.009). Atoms in the order of the SMILES, hydrogens last

COC(=O)c1ccc(C(=O)OO)cc1:

Energy above the relaxed shape: 0.239 eV

atom x y z Fx Fy Fz
C1 -1.849 4.071 0.573 -0.228 -0.006 0.080
O2 -1.326 2.734 0.732 0.141 0.096 -1.146
C3 -0.853 2.212 -0.432 0.366 -1.231 0.942
O4 -0.830 2.767 -1.488 -0.265 0.748 -0.455
C5 -0.313 0.803 -0.251 -0.620 1.460 1.504
C6 0.192 0.155 -1.355 0.088 -0.135 -0.641
C7 0.714 -1.129 -1.224 0.198 0.301 -1.137
C8 0.735 -1.743 0.015 -0.576 0.134 0.093
C9 1.230 -3.120 0.193 0.797 0.773 0.064
O10 1.328 -3.701 1.237 -0.423 -0.488 0.860
O11 1.740 -3.634 -0.931 -0.364 0.162 -0.453
O12 2.218 -4.939 -0.687 0.498 -0.629 -1.074
C13 0.226 -1.071 1.124 -0.271 0.430 1.653
C14 -0.288 0.245 1.041 0.672 -1.764 -1.245
H15 -2.163 4.328 1.595 0.011 0.142 -0.618
H16 -1.062 4.748 0.205 -0.359 -0.295 0.204
H17 -2.697 4.072 -0.149 0.611 -0.001 0.634
H18 0.152 0.680 -2.317 0.087 -0.381 0.454
H19 1.114 -1.622 -2.114 -0.169 0.061 0.445
H20 2.081 -5.036 0.259 -0.169 0.118 0.854
H21 0.252 -1.580 2.115 -0.004 0.399 -0.974
H22 -0.667 0.751 1.911 -0.023 0.106 -0.040

COc1ccc(COCc2ccco2)cc1:

Energy above the relaxed shape: 1.602 eV

atom x y z Fx Fy Fz
C1 2.073 4.463 0.977 -2.457 2.104 1.492
O2 1.579 3.389 1.728 0.423 -2.116 -0.922
C3 1.534 2.164 1.001 -1.906 1.689 1.943
C4 0.952 1.075 1.687 1.077 1.619 2.208
C5 0.797 -0.131 1.059 -0.218 0.056 0.570
C6 1.117 -0.293 -0.275 -0.390 2.716 0.285
C7 0.843 -1.544 -0.930 1.230 -2.926 -2.734
O8 0.004 -1.558 -2.157 -0.048 1.708 2.807
C9 -1.276 -0.986 -1.693 -0.290 -4.672 -5.268
C10 -1.992 -1.919 -0.864 -1.854 -1.553 4.221
C11 -2.464 -1.832 0.458 1.338 3.729 -1.159
C12 -3.078 -2.975 0.884 -0.208 -3.532 -1.978
C13 -2.927 -3.866 -0.206 0.680 3.569 0.532
O14 -2.297 -3.188 -1.254 -0.131 -0.818 0.048
C15 1.536 0.872 -0.939 0.154 -1.329 -1.952
C16 1.701 2.118 -0.355 0.818 -0.812 -0.232
H17 2.991 4.316 0.537 2.108 -0.568 -0.851
H18 1.354 4.826 0.236 -0.019 -0.446 -0.252
H19 2.117 5.313 1.682 0.341 -0.488 -0.167
H20 0.768 1.246 2.811 0.096 -0.479 -1.983
H21 0.375 -0.927 1.625 -0.227 -0.654 0.227
H22 0.422 -2.274 -0.247 -0.123 0.010 0.285
H23 1.795 -1.990 -1.304 -0.578 0.233 0.242
H24 -1.226 -0.036 -1.397 0.434 3.542 1.807
H25 -1.826 -0.986 -2.662 0.171 0.326 0.436
H26 -2.408 -0.878 0.988 0.060 -0.451 0.040
H27 -3.555 -3.252 1.805 0.041 0.269 0.135
H28 -3.232 -4.837 -0.432 -0.321 -1.182 -0.218
H29 1.715 0.734 -2.024 -0.072 0.370 0.672
H30 2.092 2.948 -0.910 -0.128 0.086 -0.235

C=CCC(=N)OCc1ccc(Cl)cc1:

Energy above the relaxed shape: 0.293 eV

atom x y z Fx Fy Fz
C1 -1.535 4.849 0.347 -0.016 0.026 -0.011
C2 -1.093 3.897 -0.472 0.000 -0.006 0.006
C3 -0.287 2.719 -0.027 0.014 0.008 0.002
C4 -1.045 1.418 -0.125 0.000 -0.008 -0.004
N5 -2.298 1.240 -0.210 0.014 -0.014 -0.006
O6 -0.189 0.377 -0.086 -0.007 0.037 0.010
C7 -0.803 -0.921 -0.111 -0.061 -0.017 -0.172
C8 0.295 -1.933 -0.021 0.191 0.385 1.650
C9 0.941 -2.090 1.256 1.961 -3.745 -5.624
C10 1.998 -3.056 1.282 -1.059 1.218 0.733
C11 2.359 -3.784 0.155 -0.191 0.196 0.046
Cl12 3.644 -4.940 0.267 -0.018 0.024 0.020
C13 1.708 -3.603 -1.056 -0.001 -0.010 -0.020
C14 0.678 -2.672 -1.135 0.117 -0.008 0.309
H15 -1.318 4.821 1.407 0.004 -0.001 0.007
H16 -2.118 5.682 -0.020 0.013 -0.018 0.009
H17 -1.330 3.951 -1.528 -0.002 -0.003 -0.009
H18 0.620 2.618 -0.624 -0.011 0.000 0.005
H19 0.031 2.844 1.010 -0.004 -0.002 -0.008
H20 -2.770 2.139 -0.215 -0.005 0.013 0.002
H21 -1.497 -0.996 0.725 -0.005 0.000 0.005
H22 -1.376 -1.028 -1.030 -0.039 0.023 -0.025
H23 0.675 -1.565 2.058 -1.005 1.987 3.044
H24 2.517 -3.217 2.215 0.128 -0.118 -0.007
H25 2.005 -4.181 -1.919 0.000 0.001 0.001
H26 0.166 -2.524 -2.077 -0.016 0.033 0.036

COC(=O)/C=C/C=N\CF:

Energy above the relaxed shape: 6.402 eV

atom x y z Fx Fy Fz
C1 -1.962 0.542 -3.364 1.866 3.960 2.572
O2 -1.685 -0.074 -2.203 -0.933 -5.819 4.786
C3 -0.661 0.139 -1.385 -0.096 8.604 -5.884
O4 -0.056 1.380 -1.853 -1.271 -6.558 3.838
C5 -0.640 -0.632 -0.168 6.620 8.176 -1.275
C6 0.371 -0.294 0.657 -0.572 3.170 3.151
C7 0.367 -1.011 2.068 -0.132 -1.232 -7.083
N8 1.335 -0.972 2.824 -1.563 -2.896 4.104
C9 2.138 -0.045 3.271 6.638 0.598 -5.417
F10 2.306 0.908 2.155 -0.058 1.516 -0.308
H11 -1.947 1.567 -3.010 -0.851 0.802 -1.269
H12 -2.726 0.141 -3.860 -3.387 -1.388 -1.276
H13 -1.111 0.408 -3.856 3.409 0.060 -3.158
H14 -1.028 -1.456 -0.058 -4.875 -8.061 0.758
H15 0.943 0.715 0.592 -0.932 -2.185 -0.386
H16 -0.186 -1.951 1.738 0.244 0.511 2.078
H17 3.353 -0.338 3.099 -3.315 -0.024 1.991
H18 1.855 0.626 3.983 -0.793 0.769 2.778

C/C(=C/[Si](C)(C)C)CO:

Energy above the relaxed shape: 1.117 eV

atom x y z Fx Fy Fz
C1 0.106 -0.126 -3.174 2.465 -1.874 2.216
C2 -0.175 0.043 -1.668 2.402 -0.520 0.872
C3 0.757 -0.085 -0.613 -1.517 0.131 -5.029
Si4 0.545 0.081 1.148 -0.139 0.219 1.730
C5 0.108 1.849 1.629 -1.719 -0.569 1.929
C6 2.194 -0.279 1.889 1.738 -2.034 -0.564
C7 -0.748 -1.137 1.782 3.298 0.746 1.916
C8 -1.563 0.280 -1.360 -3.329 -0.264 -0.299
O9 -2.439 -0.955 -1.616 1.380 2.013 0.339
H10 -0.132 0.747 -3.719 -0.072 0.865 -0.623
H11 1.191 -0.480 -3.273 -1.324 1.000 -0.183
H12 -0.451 -0.976 -3.524 -0.632 -0.137 -0.267
H13 1.728 -0.291 -1.051 0.393 -0.033 0.418
H14 -0.878 2.135 1.223 0.257 -0.147 0.213
H15 0.037 1.991 2.772 0.038 -0.432 -1.606
H16 0.770 2.597 1.308 1.182 0.800 -0.645
H17 2.151 -0.179 2.965 0.109 0.129 0.326
H18 2.990 0.397 1.493 -0.596 -0.436 0.337
H19 2.583 -1.389 1.695 -0.904 2.246 0.267
H20 -0.814 -1.062 2.875 -0.132 0.024 -0.206
H21 -1.621 -0.885 1.359 -3.455 0.637 -1.385
H22 -0.467 -2.128 1.547 0.237 -1.109 -0.381
H23 -2.059 1.079 -1.960 0.500 -0.729 0.043
H24 -1.684 0.618 -0.342 -0.211 -0.246 0.469
H25 -2.035 -1.619 -1.058 0.032 -0.282 0.111

C=C(C)N1C[C@@H]1c1ccccc1:

Energy above the relaxed shape: 1.195 eV

atom x y z Fx Fy Fz
C1 2.420 2.450 1.355 0.014 -0.123 -0.127
C2 1.218 1.900 1.158 -0.427 -0.274 0.063
C3 0.045 2.114 2.061 -0.019 -0.034 0.016
N4 0.906 1.126 0.019 0.268 2.484 -1.297
C5 1.901 0.227 -0.527 1.410 0.668 -2.032
C6 0.674 -0.234 0.016 1.674 -3.447 9.008
C7 -0.417 -0.972 -0.474 -1.992 -0.232 -2.377
C8 -0.827 -2.239 -0.063 0.298 0.080 0.246
C9 -1.866 -2.892 -0.717 0.024 0.077 0.006
C10 -2.505 -2.281 -1.790 -0.004 0.030 -0.019
C11 -2.103 -1.013 -2.200 -0.089 0.101 -0.075
C12 -1.065 -0.361 -1.546 -0.662 -0.387 -0.318
H13 2.589 3.095 2.203 -0.021 -0.018 0.001
H14 3.236 2.293 0.664 -0.016 0.013 0.009
H15 -0.341 1.160 2.423 0.022 0.005 -0.010
H16 -0.762 2.601 1.515 -0.003 0.016 -0.008
H17 0.319 2.728 2.915 0.000 -0.005 -0.009
H18 1.913 0.152 -1.605 0.396 0.498 -0.217
H19 2.862 0.176 -0.030 -0.213 -0.374 0.165
H20 0.941 -0.683 1.210 -0.711 0.869 -2.980
H21 -0.331 -2.716 0.773 0.031 0.038 -0.006
H22 -2.177 -3.874 -0.389 0.024 0.038 0.008
H23 -3.314 -2.785 -2.298 0.005 0.001 -0.006
H24 -2.602 -0.530 -3.028 -0.027 -0.017 -0.015
H25 -0.757 0.631 -1.847 0.013 -0.006 -0.027